## Computed bond lengths and angles (gas phase, atoms numbered as in the SMILES, hydrogens last)

### C#C[C@H](C=C)S/C=C\C1CC1

bond,length (Å)
C1#C2,1.205
C2-C3,1.456
C3-C4,1.502
C4=C5,1.331
C3-S6,1.838
S6-C7,1.752
C7=C8,1.338
C8-C9,1.469
C9-C10,1.509
C10-C11,1.497
C11-C9,1.512
C1-H12,1.062
C3-H13,1.092
C4-H14,1.083
C5-H15,1.080
C5-H16,1.081
C7-H17,1.082
C8-H18,1.086
C9-H19,1.081
C10-H20,1.079
C10-H21,1.080
C11-H22,1.080
C11-H23,1.079

angle,value (degrees)
C1-C2-C3,178.7
C2-C3-C4,114.3
C2-C3-S6,111.2
C4-C3-S6,110.2
C3-C4-C5,125.0
C3-S6-C7,99.7
S6-C7-C8,123.5
C7-C8-C9,126.4
C8-C9-C10,118.5
C8-C9-C11,118.8
C10-C9-C11,59.4
C9-C10-C11,60.4
C10-C11-C9,60.2

### CC[C@H](CN)C(F)(F)F

bond,length (Å)
C1-C2,1.521
C2-C3,1.528
C3-C4,1.531
C4-N5,1.460
C3-C6,1.512
C6-F7,1.345
C6-F8,1.339
C6-F9,1.341
C1-H10,1.088
C1-H11,1.088
C1-H12,1.091
C2-H13,1.090
C2-H14,1.089
C3-H15,1.093
C4-H16,1.089
C4-H17,1.094
N5-H18,1.011
N5-H19,1.010

angle,value (degrees)
C1-C2-C3,112.2
C2-C3-C4,113.7
C2-C3-C6,110.7
C4-C3-C6,111.2
C3-C4-N5,112.2
C3-C6-F7,112.6
C3-C6-F8,111.9
C3-C6-F9,111.9
F7-C6-F8,106.8
F7-C6-F9,106.6
F8-C6-F9,106.7

### CC(=O)COC(=O)Cc1ccc(C)cc1

bond,length (Å)
C1-C2,1.501
C2=O3,1.209
C2-C4,1.523
C4-O5,1.429
O5-C6,1.348
C6=O7,1.203
C6-C8,1.507
C8-C9,1.511
C9:C10,1.392
C10:C11,1.391
C11:C12,1.393
C12-C13,1.502
C12:C14,1.395
C14:C15,1.389
C15:C9,1.394
C1-H16,1.085
C1-H17,1.090
C1-H18,1.091
C4-H19,1.087
C4-H20,1.087
C8-H21,1.088
C8-H22,1.087
C10-H23,1.082
C11-H24,1.082
C13-H25,1.091
C13-H26,1.088
C13-H27,1.089
C14-H28,1.082
C15-H29,1.083

angle,value (degrees)
C1-C2-O3,123.3
C1-C2-C4,119.1
O3-C2-C4,117.6
C2-C4-O5,114.1
C4-O5-C6,115.3
O5-C6-O7,123.6
O5-C6-C8,110.9
O7-C6-C8,125.4
C6-C8-C9,108.4
C8-C9-C10,121.0
C8-C9-C15,120.2
C10-C9-C15,118.7
C9-C10-C11,120.6
C10-C11-C12,121.0

### CCc1cc(N)cc(Br)c1

bond,length (Å)
C1-C2,1.528
C2-C3,1.505
C3:C4,1.391
C4:C5,1.396
C5-N6,1.394
C5:C7,1.396
C7:C8,1.385
C8-Br9,1.892
C8:C10,1.386
C10:C3,1.395
C1-H11,1.089
C1-H12,1.089
C1-H13,1.089
C2-H14,1.091
C2-H15,1.091
C4-H16,1.084
N6-H17,1.006
N6-H18,1.006
C7-H19,1.081
C10-H20,1.080

angle,value (degrees)
C1-C2-C3,111.7
C2-C3-C4,120.4
C2-C3-C10,120.0
C4-C3-C10,119.6
C3-C4-C5,121.2
C4-C5-N6,120.6
C4-C5-C7,119.3
N6-C5-C7,120.1
C5-C7-C8,118.9
C7-C8-Br9,118.5
C7-C8-C10,122.4
Br9-C8-C10,119.1
C8-C10-C3,118.7